Tautomers, calculated (isolated molecules, 298.15 K, machine-learned potential, ±0.016 eV)

tautomer A,tautomer B,ΔH (A to B) (eV),ΔG (A to B) (eV),B at equilibrium (%)
CCC(O)C=C[N+](=O)[O-],CCC(O)C=C=[N+]([O-])O,1.613,1.594,<1
CCC=CC(O)C=O,CC=CCC(=O)CO,-0.205,-0.213,>99
CCC=CC(O)C=O,CC=CC=C(O)CO,0.086,0.093,3
CCC=CC(O)C=O,CCC=CC(O)=CO,0.069,0.077,5
CCC=CC(O)C=O,CCC=CC(=O)CO,-0.288,-0.278,>99
CSC(O)C=CC(C)=O,C=C(O)C=CC(O)SC,0.416,0.435,<1
NC(=O)C=CC(O)F,N=C(O)C=CC(O)F,0.492,0.526,<1
O=CC=CC(O)C(=O)O,O=CCC=C(O)C(=O)O,-0.203,-0.276,>99
O=CC=CC(O)C(=O)O,O=C(O)C(=O)CC=CO,0.026,-0.042,83
O=CC=CC(O)C(=O)O,O=CC=CC(=O)C(O)O,0.659,0.570,<1
O=CC=CC(O)C(=O)O,O=CC=CC(O)=C(O)O,0.549,0.521,<1
C=COC(F)C=CO,C=COC(F)CC=O,-0.300,-0.327,>99
C=COCC=CC(C)=O,C=COCC=CC(=C)O,0.455,0.479,<1
C=COCC=CC(N)=O,C=COCC=CC(=N)O,0.477,0.531,<1
C=COCC=CN,C=COCCC=N,-0.082,-0.084,96
C=COCC=C[N+](=O)[O-],C=COCC=C=[N+]([O-])O,1.693,1.659,<1
CC(=O)OC=CN,CC(=O)OCC=N,0.007,0.011,40
CC(=O)OC=CN,C=C(O)OCC=N,1.117,1.185,<1
CC(=O)OC=CN,C=C(O)OC=CN,1.123,1.149,<1
CC(C)(C)C=CN,CC(C)(C)CC=N,-0.092,-0.102,98